# Isomers (calculated, isolated molecules, 298.15 K, ±0.01 eV)

## C10H19NS

| isomer | relative enthalpy (eV) |
| --- | --- |
| C1CCC[C@H]2NCSC[C@@H]2CC1 | 0.000 |
| C1CCC[C@H]2NCSC[C@H]2CC1 | 0.091 |

## C13H23NOS2

| isomer | relative enthalpy (eV) |
| --- | --- |
| C1CC[C@H]2CCNC[C@@]2(S[C@@H]2OCCS2)CC1 | 0.000 |
| C1CC[C@H]2CCNC[C@]2(S[C@@H]2OCCS2)CC1 | 0.011 |
| C1CC[C@H]2CCNC[C@@]2(S[C@H]2OCCS2)CC1 | 0.085 |
| C1CC[C@H]2CCNC[C@]2(S[C@H]2OCCS2)CC1 | 0.103 |

## C6H10O2S

| isomer | relative enthalpy (eV) |
| --- | --- |
| CC#CC[C@H](O)[S@](C)=O | 0.000 |
| CC#CC[C@H](O)[S@@](C)=O | 0.007 |

## C11H10O3S

| isomer | relative enthalpy (eV) |
| --- | --- |
| C=C/C=C(/C(=O)C(=O)OC)c1cccs1 | 0.000 |
| C=C/C=C(\C(=O)C(=O)OC)c1cccs1 | 0.036 |